Computed conformers (gas phase, atoms numbered as in the SMILES, hydrogens last, machine-learned potential, ±0.4 kJ/mol):

C[C@H](NC(=O)CBr)n1nnnc1C(=O)O[C@@H](C#N)S(C)(=O)=O

conformer: shape | energy above the lowest (kJ/mol)
1: C1-C2-N3-C4 168°; C2-N3-C4-O5 -4°; N3-C4-C6-Br7 2°; C1-C2-N8-N9 49°; N11-C12-C13-O14 -146° | 0.0
2: C1-C2-N3-C4 155°; C2-N3-C4-O5 -9°; N3-C4-C6-Br7 -52°; C1-C2-N8-N9 -102°; N11-C12-C13-O14 163°; hydrogen bond N3-H···O14 2.20 Å | 2.8
3: C1-C2-N3-C4 -65°; C2-N3-C4-O5 4°; N3-C4-C6-Br7 -15°; C1-C2-N8-N9 5°; N11-C12-C13-O14 -166° | 4.7
4: C1-C2-N3-C4 155°; C2-N3-C4-O5 169°; N3-C4-C6-Br7 -71°; C1-C2-N8-N9 -112°; N11-C12-C13-O14 -174°; hydrogen bond N3-H···O14 2.28 Å | 16.1

CC(=O)C[C@H](CN)c1ccc([N+](=O)[O-])cc1

1: C1-C2-C4-C5 -166°; C2-C4-C5-C6 -163°; C4-C5-C6-N7 63°; C5-C6-N7-H25 -172°; C4-C5-C8-C9 -107° | 0.0
2: C1-C2-C4-C5 -163°; C2-C4-C5-C6 -166°; C4-C5-C6-N7 178°; C5-C6-N7-H25 -58°; C4-C5-C8-C9 69° | 1.8
3: C1-C2-C4-C5 170°; C2-C4-C5-C6 -74°; C4-C5-C6-N7 174°; C5-C6-N7-H25 -62°; C4-C5-C8-C9 59° | 3.4
4: C1-C2-C4-C5 174°; C2-C4-C5-C6 -64°; C4-C5-C6-N7 -46°; C5-C6-N7-H25 -155°; C4-C5-C8-C9 -113° | 6.8